Bonds broken and formed, calculated (isolated molecules, 298.15 K, bond dissociation enthalpies in kJ/mol, ±2 kJ/mol):

C#CNC(=O)O + S → O=C(O)S + C#CN; broken C-N in C#CNC(=O)O 339.9, S-H in S 380.5; formed C-S in O=C(O)S 326.6, N-H in C#CN 362.9; ΔH 720.4 - 689.5 = 30.9 kJ/mol

CS(=O)C=CC(O)c1ccc([N+](=O)[O-])cc1 + OO → CS(=O)C=CC(O)O + O=[N+]([O-])c1ccc(O)cc1; broken C-C in CS(=O)C=CC(O)c1ccc([N+](=O)[O-])cc1 352.5, O-O in OO 209.5; formed C-O in CS(=O)C=CC(O)O 346.9, C-O in O=[N+]([O-])c1ccc(O)cc1 472.2; ΔH 562.0 - 819.1 = -257.1 kJ/mol

COC(=O)c1cocc1C#N + C → COC + N#Cc1cocc1C=O; broken O-C in COC(=O)c1cocc1C#N 424.8, C-H in C 438.0; formed O-C in COC 349.5, C-H in N#Cc1cocc1C=O 380.7; ΔH 862.8 - 730.2 = 132.6 kJ/mol